## Proton affinities, calculated (isolated molecules, 298.15 K, ±2 kJ/mol)

### NC(=O)c1ncccc1Cl

ion formed: atom, proton affinity (kJ/mol)
NC(=O)c1[nH+]cccc1Cl: N, 924.8
NC(=[OH+])c1ncccc1Cl: O, 913.7

### NC(=O)c1ncccc1N

NC(=O)c1[nH+]cccc1N: N, 922.2
NC(=[OH+])c1ncccc1N: O, 911.9
NC(=O)c1ncccc1[NH3+]: N, 907.3

### NC(=O)c1ncccc1[N+](=O)[O-]

NC(=[OH+])c1ncccc1[N+](=O)[O-]: O, 891.6
NC(=O)c1[nH+]cccc1[N+](=O)[O-]: N, 889.5

### NCc1cccnc1Br

NCc1ccc[nH+]c1Br: N, 927.7
[NH3+]Cc1cccnc1Br: N, 914.9

### NCc1cccnc1C(=O)O

[NH3+]Cc1cccnc1C(=O)O: N, 947.2
NCc1ccc[nH+]c1C(=O)O: N, 935.4

### NCc1cccnc1C1CC1

NCc1ccc[nH+]c1C1CC1: N, 967.8
[NH3+]Cc1cccnc1C1CC1: N, 927.8

### NCc1cccnc1CO

NCc1ccc[nH+]c1CO: N, 972.6
[NH3+]Cc1cccnc1CO: N, 947.9

### NCc1cccnc1F

NCc1ccc[nH+]c1F: N, 907.4
[NH3+]Cc1cccnc1F: N, 906.5